# Computed acidities of CS(=O)(=O)CNC(=O)CN[N+](=O)[O-] (isolated molecules, 298.15 K, machine-learned potential, ±0.02 eV)

ion formed	atom	deprotonation enthalpy (eV)
CS(=O)(=O)CNC(=O)C[N-][N+](=O)[O-]	N	13.955
CS(=O)(=O)C[N-]C(=O)CN[N+](=O)[O-]	N	14.177
CS(=O)(=O)CNC(=O)[CH-]N[N+](=O)[O-]	C	14.760
CS(=O)(=O)[CH-]NC(=O)CN[N+](=O)[O-]	C	15.246
[CH2-]S(=O)(=O)CNC(=O)CN[N+](=O)[O-]	C	15.270